## Computed bond dissociation enthalpies (isolated molecules, 298.15 K, ±2 kJ/mol)

### C=Cc1nc(C=O)co1

{"bond": "C-C", "radicals_formed": "[CH]=C (vinyl radical) + O=Cc1co[c]n1", "bond_dissociation_enthalpy_kj_per_mol": 528.6}
{"bond": "C-H", "radicals_formed": "C=Cc1nc(C=O)[c]o1 + [H] (hydrogen atom)", "bond_dissociation_enthalpy_kj_per_mol": 511.0}
{"bond": "C-H", "radicals_formed": "[CH]=Cc1nc(C=O)co1 + [H] (hydrogen atom)", "bond_dissociation_enthalpy_kj_per_mol": 472.1}
{"bond": "C-H", "radicals_formed": "C=[C]c1nc(C=O)co1 + [H] (hydrogen atom)", "bond_dissociation_enthalpy_kj_per_mol": 454.0}
{"bond": "C-C", "radicals_formed": "C=Cc1n[c]co1 + [CH]=O (formyl radical)", "bond_dissociation_enthalpy_kj_per_mol": 436.9}
{"bond": "C-H", "radicals_formed": "C=Cc1nc([C]=O)co1 + [H] (hydrogen atom)", "bond_dissociation_enthalpy_kj_per_mol": 386.9}

### NC(=O)C[SiH2]c1ccco1

{"bond": "C-H", "radicals_formed": "NC(=O)C[SiH2]c1c[c]co1 + [H] (hydrogen atom)", "bond_dissociation_enthalpy_kj_per_mol": 502.1}
{"bond": "C-H", "radicals_formed": "NC(=O)C[SiH2]c1[c]cco1 + [H] (hydrogen atom)", "bond_dissociation_enthalpy_kj_per_mol": 500.7}
{"bond": "C-H", "radicals_formed": "NC(=O)C[SiH2]c1cc[c]o1 + [H] (hydrogen atom)", "bond_dissociation_enthalpy_kj_per_mol": 499.7}
{"bond": "N-H", "radicals_formed": "[NH]C(=O)C[SiH2]c1ccco1 + [H] (hydrogen atom)", "bond_dissociation_enthalpy_kj_per_mol": 471.7}
{"bond": "C-Si", "radicals_formed": "NC(=O)C[SiH2] + [c]1ccco1", "bond_dissociation_enthalpy_kj_per_mol": 466.3}
{"bond": "C-N", "radicals_formed": "[NH2] (amino radical) + O=[C]C[SiH2]c1ccco1", "bond_dissociation_enthalpy_kj_per_mol": 415.6}
{"bond": "C-H", "radicals_formed": "NC(=O)[CH][SiH2]c1ccco1 + [H] (hydrogen atom)", "bond_dissociation_enthalpy_kj_per_mol": 407.2}
{"bond": "Si-H", "radicals_formed": "NC(=O)C[SiH]c1ccco1 + [H] (hydrogen atom)", "bond_dissociation_enthalpy_kj_per_mol": 381.3}
{"bond": "C-C", "radicals_formed": "N[C]=O + [CH2][SiH2]c1ccco1", "bond_dissociation_enthalpy_kj_per_mol": 367.0}
{"bond": "C-Si", "radicals_formed": "[CH2]C(N)=O + [SiH2]c1ccco1", "bond_dissociation_enthalpy_kj_per_mol": 358.9}

### COc1cc2cccc(C=O)c2[nH]1

{"bond": "C-H", "radicals_formed": "COc1[c]c2cccc(C=O)c2[nH]1 + [H] (hydrogen atom)", "bond_dissociation_enthalpy_kj_per_mol": 505.3}
{"bond": "C-H", "radicals_formed": "COc1cc2cc[c]c(C=O)c2[nH]1 + [H] (hydrogen atom)", "bond_dissociation_enthalpy_kj_per_mol": 476.3}
{"bond": "C-H", "radicals_formed": "COc1cc2c[c]cc(C=O)c2[nH]1 + [H] (hydrogen atom)", "bond_dissociation_enthalpy_kj_per_mol": 473.9}
{"bond": "C-H", "radicals_formed": "COc1cc2[c]ccc(C=O)c2[nH]1 + [H] (hydrogen atom)", "bond_dissociation_enthalpy_kj_per_mol": 472.4}
{"bond": "C-O", "radicals_formed": "C[O] (methoxy radical) + O=Cc1cccc2c[c][nH]c12", "bond_dissociation_enthalpy_kj_per_mol": 457.2}
{"bond": "C-C", "radicals_formed": "COc1cc2ccc[c]c2[nH]1 + [CH]=O (formyl radical)", "bond_dissociation_enthalpy_kj_per_mol": 441.3}
{"bond": "C-H", "radicals_formed": "[CH2]Oc1cc2cccc(C=O)c2[nH]1 + [H] (hydrogen atom)", "bond_dissociation_enthalpy_kj_per_mol": 414.8}
{"bond": "C-H", "radicals_formed": "COc1cc2cccc([C]=O)c2[nH]1 + [H] (hydrogen atom)", "bond_dissociation_enthalpy_kj_per_mol": 385.7}
{"bond": "N-H", "radicals_formed": "COC1=Cc2cccc(C=O)c2[N]1 + [H] (hydrogen atom)", "bond_dissociation_enthalpy_kj_per_mol": 372.6}
{"bond": "C-O", "radicals_formed": "[CH3] (methyl radical) + [O]c1cc2cccc(C=O)c2[nH]1", "bond_dissociation_enthalpy_kj_per_mol": 212.8}

### CC(=O)CC(C)(C)C(C)=O

{"bond": "C-H", "radicals_formed": "[CH2]C(C)(CC(C)=O)C(C)=O + [H] (hydrogen atom)", "bond_dissociation_enthalpy_kj_per_mol": 423.9}
{"bond": "C-H", "radicals_formed": "[CH2]C(=O)C(C)(C)CC(C)=O + [H] (hydrogen atom)", "bond_dissociation_enthalpy_kj_per_mol": 404.8}
{"bond": "C-H", "radicals_formed": "[CH2]C(=O)CC(C)(C)C(C)=O + [H] (hydrogen atom)", "bond_dissociation_enthalpy_kj_per_mol": 403.6}
{"bond": "C-H", "radicals_formed": "CC(=O)[CH]C(C)(C)C(C)=O + [H] (hydrogen atom)", "bond_dissociation_enthalpy_kj_per_mol": 394.2}
{"bond": "C-C", "radicals_formed": "[CH3] (methyl radical) + CC(=O)C(C)(C)C[C]=O", "bond_dissociation_enthalpy_kj_per_mol": 357.6}
{"bond": "C-C", "radicals_formed": "C[C]=O (acetyl radical) + [CH2]C(C)(C)C(C)=O", "bond_dissociation_enthalpy_kj_per_mol": 355.4}
{"bond": "C-C", "radicals_formed": "CC(=O)CC(C)(C)[C]=O + [CH3] (methyl radical)", "bond_dissociation_enthalpy_kj_per_mol": 354.8}
{"bond": "C-C", "radicals_formed": "C[C](C)CC(C)=O + C[C]=O (acetyl radical)", "bond_dissociation_enthalpy_kj_per_mol": 337.8}
{"bond": "C-C", "radicals_formed": "C[C](CC(C)=O)C(C)=O + [CH3] (methyl radical)", "bond_dissociation_enthalpy_kj_per_mol": 330.0}
{"bond": "C-C", "radicals_formed": "[CH2]C(C)=O + C[C](C)C(C)=O", "bond_dissociation_enthalpy_kj_per_mol": 306.4}

### CN(CP(C)C)C(=O)CC1CCC1

{"bond": "C-H", "radicals_formed": "CN(CP(C)C)C(=O)CC1[CH]CC1 + [H] (hydrogen atom)", "bond_dissociation_enthalpy_kj_per_mol": 419.4}
{"bond": "C-H", "radicals_formed": "CN(CP(C)C)C(=O)CC1C[CH]C1 + [H] (hydrogen atom)", "bond_dissociation_enthalpy_kj_per_mol": 418.0}
{"bond": "C-H", "radicals_formed": "[CH2]P(C)CN(C)C(=O)CC1CCC1 + [H] (hydrogen atom)", "bond_dissociation_enthalpy_kj_per_mol": 417.0}
{"bond": "C-H", "radicals_formed": "CN(CP(C)C)C(=O)C[C]1CCC1 + [H] (hydrogen atom)", "bond_dissociation_enthalpy_kj_per_mol": 412.5}
{"bond": "C-H", "radicals_formed": "CN(CP(C)C)C(=O)[CH]C1CCC1 + [H] (hydrogen atom)", "bond_dissociation_enthalpy_kj_per_mol": 393.1}
{"bond": "C-H", "radicals_formed": "[CH2]N(CP(C)C)C(=O)CC1CCC1 + [H] (hydrogen atom)", "bond_dissociation_enthalpy_kj_per_mol": 385.3}
{"bond": "C-H", "radicals_formed": "CN([CH]P(C)C)C(=O)CC1CCC1 + [H] (hydrogen atom)", "bond_dissociation_enthalpy_kj_per_mol": 377.0}
{"bond": "C-N", "radicals_formed": "C[N]CP(C)C + O=[C]CC1CCC1", "bond_dissociation_enthalpy_kj_per_mol": 373.9}
{"bond": "C-C", "radicals_formed": "[CH2]C(=O)N(C)CP(C)C + [CH]1CCC1", "bond_dissociation_enthalpy_kj_per_mol": 366.5}
{"bond": "C-N", "radicals_formed": "[CH3] (methyl radical) + CP(C)C[N]C(=O)CC1CCC1", "bond_dissociation_enthalpy_kj_per_mol": 363.9}
{"bond": "C-C", "radicals_formed": "CN([C]=O)CP(C)C + [CH2]C1CCC1", "bond_dissociation_enthalpy_kj_per_mol": 355.1}
{"bond": "C-N", "radicals_formed": "C[N]C(=O)CC1CCC1 + [CH2]P(C)C", "bond_dissociation_enthalpy_kj_per_mol": 351.7}
{"bond": "C-P", "radicals_formed": "C[P]CN(C)C(=O)CC1CCC1 + [CH3] (methyl radical)", "bond_dissociation_enthalpy_kj_per_mol": 311.3}
{"bond": "C-P", "radicals_formed": "[CH2]N(C)C(=O)CC1CCC1 + C[P]C", "bond_dissociation_enthalpy_kj_per_mol": 275.3}

### CCCNc1cccc(S(C)(=O)=O)c1

{"bond": "C-H", "radicals_formed": "CCCNc1cc[c]c(S(C)(=O)=O)c1 + [H] (hydrogen atom)", "bond_dissociation_enthalpy_kj_per_mol": 483.2}
{"bond": "C-H", "radicals_formed": "CCCNc1[c]c(S(C)(=O)=O)ccc1 + [H] (hydrogen atom)", "bond_dissociation_enthalpy_kj_per_mol": 477.4}
{"bond": "C-H", "radicals_formed": "CCCNc1[c]ccc(S(C)(=O)=O)c1 + [H] (hydrogen atom)", "bond_dissociation_enthalpy_kj_per_mol": 474.3}
{"bond": "C-H", "radicals_formed": "CCCNc1c[c]cc(S(C)(=O)=O)c1 + [H] (hydrogen atom)", "bond_dissociation_enthalpy_kj_per_mol": 471.9}
{"bond": "C-H", "radicals_formed": "[CH2]S(=O)(=O)c1cccc(NCCC)c1 + [H] (hydrogen atom)", "bond_dissociation_enthalpy_kj_per_mol": 436.2}
{"bond": "C-N", "radicals_formed": "CCC[NH] + CS(=O)(=O)c1c[c]ccc1", "bond_dissociation_enthalpy_kj_per_mol": 427.0}
{"bond": "C-H", "radicals_formed": "[CH2]CCNc1cccc(S(C)(=O)=O)c1 + [H] (hydrogen atom)", "bond_dissociation_enthalpy_kj_per_mol": 422.0}
{"bond": "C-H", "radicals_formed": "C[CH]CNc1cccc(S(C)(=O)=O)c1 + [H] (hydrogen atom)", "bond_dissociation_enthalpy_kj_per_mol": 414.5}
{"bond": "C-H", "radicals_formed": "CC[CH]Nc1cccc(S(C)(=O)=O)c1 + [H] (hydrogen atom)", "bond_dissociation_enthalpy_kj_per_mol": 382.5}
{"bond": "C-C", "radicals_formed": "[CH3] (methyl radical) + [CH2]CNc1cccc(S(C)(=O)=O)c1", "bond_dissociation_enthalpy_kj_per_mol": 376.9}
{"bond": "N-H", "radicals_formed": "CCC[N]c1cccc(S(C)(=O)=O)c1 + [H] (hydrogen atom)", "bond_dissociation_enthalpy_kj_per_mol": 375.5}
{"bond": "C-S", "radicals_formed": "CCCNc1c[c]ccc1 + C[S](=O)=O", "bond_dissociation_enthalpy_kj_per_mol": 350.9}
{"bond": "C-C", "radicals_formed": "[CH2]C (ethyl radical) + [CH2]Nc1cccc(S(C)(=O)=O)c1", "bond_dissociation_enthalpy_kj_per_mol": 338.1}
{"bond": "C-N", "radicals_formed": "[CH2]CC + CS(=O)(=O)c1cccc([NH])c1", "bond_dissociation_enthalpy_kj_per_mol": 316.2}
{"bond": "C-S", "radicals_formed": "CCCNc1cccc([S](=O)=O)c1 + [CH3] (methyl radical)", "bond_dissociation_enthalpy_kj_per_mol": 299.1}

### NC1CC1C(F)(F)F

{"bond": "C-F", "radicals_formed": "NC1CC1[C](F)F + [F] (fluorine atom)", "bond_dissociation_enthalpy_kj_per_mol": 529.3}
{"bond": "C-H", "radicals_formed": "NC1C[C]1C(F)(F)F + [H] (hydrogen atom)", "bond_dissociation_enthalpy_kj_per_mol": 465.9}
{"bond": "C-H", "radicals_formed": "NC1[CH]C1C(F)(F)F + [H] (hydrogen atom)", "bond_dissociation_enthalpy_kj_per_mol": 465.4}
{"bond": "C-C", "radicals_formed": "NC1[CH]C1 + F[C](F)F", "bond_dissociation_enthalpy_kj_per_mol": 463.0}
{"bond": "C-H", "radicals_formed": "N[C]1CC1C(F)(F)F + [H] (hydrogen atom)", "bond_dissociation_enthalpy_kj_per_mol": 418.4}
{"bond": "N-H", "radicals_formed": "[NH]C1CC1C(F)(F)F + [H] (hydrogen atom)", "bond_dissociation_enthalpy_kj_per_mol": 408.2}
{"bond": "C-N", "radicals_formed": "[NH2] (amino radical) + FC(F)(F)C1[CH]C1", "bond_dissociation_enthalpy_kj_per_mol": 404.9}

### COc1c[nH]c2cc(C(C)(C)C)ccc12

{"bond": "C-H", "radicals_formed": "COc1[c][nH]c2cc(C(C)(C)C)ccc12 + [H] (hydrogen atom)", "bond_dissociation_enthalpy_kj_per_mol": 477.0}
{"bond": "C-H", "radicals_formed": "COc1c[nH]c2cc(C(C)(C)C)c[c]c12 + [H] (hydrogen atom)", "bond_dissociation_enthalpy_kj_per_mol": 475.2}
{"bond": "C-H", "radicals_formed": "COc1c[nH]c2[c]c(C(C)(C)C)ccc12 + [H] (hydrogen atom)", "bond_dissociation_enthalpy_kj_per_mol": 469.8}
{"bond": "C-H", "radicals_formed": "COc1c[nH]c2cc(C(C)(C)C)[c]cc12 + [H] (hydrogen atom)", "bond_dissociation_enthalpy_kj_per_mol": 467.8}
{"bond": "C-O", "radicals_formed": "C[O] (methoxy radical) + CC(C)(C)c1ccc2[c]c[nH]c2c1", "bond_dissociation_enthalpy_kj_per_mol": 437.3}
{"bond": "C-H", "radicals_formed": "[CH2]C(C)(C)c1ccc2c(OC)c[nH]c2c1 + [H] (hydrogen atom)", "bond_dissociation_enthalpy_kj_per_mol": 428.0}
{"bond": "C-C", "radicals_formed": "COc1c[nH]c2c[c]ccc12 + C[C](C)C (tert-butyl radical)", "bond_dissociation_enthalpy_kj_per_mol": 411.3}
{"bond": "C-H", "radicals_formed": "[CH2]Oc1c[nH]c2cc(C(C)(C)C)ccc12 + [H] (hydrogen atom)", "bond_dissociation_enthalpy_kj_per_mol": 408.0}
{"bond": "N-H", "radicals_formed": "COC1=C[N]c2cc(C(C)(C)C)ccc21 + [H] (hydrogen atom)", "bond_dissociation_enthalpy_kj_per_mol": 350.8}
{"bond": "C-C", "radicals_formed": "COc1c[nH]c2cc([C](C)C)ccc12 + [CH3] (methyl radical)", "bond_dissociation_enthalpy_kj_per_mol": 315.6}
{"bond": "C-O", "radicals_formed": "[CH3] (methyl radical) + CC(C)(C)c1ccc2c([O])c[nH]c2c1", "bond_dissociation_enthalpy_kj_per_mol": 223.9}